Reaction enthalpies from bond strengths, computed (isolated molecules, 298.15 K, bond dissociation enthalpies in kJ/mol, from a machine-learned potential, ±2 kJ/mol):

C#CCCCCOC(C)=O + hydrogen ([H][H]) -> propyne (C#CC) + CCCOC(C)=O: ΔH -42.5 kJ/mol
  broken: C-C in C#CCCCCOC(C)=O 330.9, H-H in hydrogen ([H][H]) 435.4
  formed: C-H in propyne (C#CC) 382.9, C-H in CCCOC(C)=O 425.9

C=CC(Cl)CC(C=C)c1ccc(C(F)(F)F)cc1 + ammonia (N) -> C=CC(Cl)CC(C=C)c1ccc(N)cc1 + fluoroform (FC(F)F): ΔH 30.7 kJ/mol
  broken: C-C in C=CC(Cl)CC(C=C)c1ccc(C(F)(F)F)cc1 463.9, N-H in ammonia (N) 448.6
  formed: C-N in C=CC(Cl)CC(C=C)c1ccc(N)cc1 435.7, C-H in fluoroform (FC(F)F) 446.1